Calculated bonds broken and formed (gas phase, 298.15 K, bond dissociation enthalpies in kcal/mol, ±0.5 kcal/mol):

CSc1nccc(S)n1 + hydrogen bromide (Br) → Sc1ccnc(Br)n1 + methanethiol (CS): ΔH 10.3 kcal/mol
  broken: C-S in CSc1nccc(S)n1 86.9, Br-H in hydrogen bromide (Br) 87.2
  formed: C-Br in Sc1ccnc(Br)n1 77.7, S-H in methanethiol (CS) 86.1